Calculated positions (Å), a relaxed molecule. Atoms in the order of the SMILES, hydrogens last

CC(C)(C)C[C@@H](Br)C(N)=O:

atom	x (Å)	y (Å)	z (Å)
C1	0.300	-1.893	-0.391
C2	0.463	-0.424	-0.776
C3	1.607	-0.293	-1.782
C4	-0.820	0.081	-1.438
C5	0.860	0.428	0.446
C6	0.057	0.217	1.725
Br7	0.877	1.293	3.150
C8	-1.424	0.545	1.627
N9	-1.747	1.855	1.491
O10	-2.243	-0.353	1.587
H11	1.195	-2.271	0.106
H12	0.139	-2.495	-1.287
H13	-0.556	-2.041	0.266
H14	2.539	-0.680	-1.368
H15	1.766	0.750	-2.061
H16	1.380	-0.853	-2.690
H17	-1.695	-0.069	-0.810
H18	-0.987	-0.463	-2.369
H19	-0.741	1.142	-1.679
H20	0.823	1.486	0.173
H21	1.899	0.203	0.695
H22	0.128	-0.803	2.084
H23	-2.725	2.081	1.512
H24	-1.095	2.558	1.790

Bonds of each atom but hydrogen, with their lengths:
C1: C2 1.527, H11 1.091, H12 1.091, H13 1.089
C2: C1 1.527, C3 1.529, C4 1.529, C5 1.542
C3: C2 1.529, H14 1.091, H15 1.091, H16 1.091
C4: C2 1.529, H17 1.087, H18 1.091, H19 1.091
C5: C2 1.542, C6 1.525, H20 1.093, H21 1.092
C6: C5 1.525, Br7 1.965, C8 1.520, H22 1.084
Br7: C6 1.965
C8: C6 1.520, N9 1.356, O10 1.216
N9: C8 1.356, H23 1.004, H24 1.004
O10: C8 1.216

Double bond: C8=O10